Geometry (computed, isolated molecules, Å, at the energy minimum):

23
C8H12FNO
C 0.05 0.04 -0.33
H -2.78 -2.65 0.50
H 2.17 3.30 -0.57
O 0.42 -2.70 -0.21
C -0.68 -2.26 0.06
C -0.59 1.26 -0.97
C 2.00 1.36 0.48
H 2.48 1.80 1.35
H -1.84 -4.03 -0.11
C 0.86 0.44 0.90
C 1.52 2.45 -0.43
H 0.21 0.95 1.60
H -1.01 1.00 -1.94
C -1.81 -3.15 0.52
H 2.78 0.78 -0.04
C 0.35 2.41 -1.07
H -1.86 -0.59 0.31
F -1.70 1.64 -0.18
H 0.72 -0.42 -1.06
H 0.04 3.24 -1.69
N -0.98 -0.93 -0.03
H -1.60 -3.47 1.54
H 1.25 -0.46 1.37
SMILES: CC(=O)N[C@@H]1CCC=C[C@@H]1F